## Calculated deprotonation enthalpies of CC1CCC(C(CO)B(O)O)c2c(Cl)n[nH]c21 (gas phase, 298.15 K, from a machine-learned potential, ±0.6 kcal/mol)

ion formed                            atom  deprotonation enthalpy (kcal/mol)
CC1CCC(C(CO)B(O)O)c2c(Cl)n[n-]c21     N     340.9
CC1CCC(C(CO)B([O-])O)c2c(Cl)n[nH]c21  O     344.8